## Bond dissociation enthalpy by substituent (calculated, isolated molecules, 298.15 K, ±0.5 kcal/mol)

substituent: molecule, product, bond dissociation enthalpy (kcal/mol)
isopropenyl: C=C(C)C(CC=O)CCCl, C=C(C)[C](CC=O)CCCl + [H], 86.1
H: O=CCCCCCl, O=CC[CH]CCCl + [H], 99.8
propargyl: C#CCC(CC=O)CCCl, C#CC[C](CC=O)CCCl + [H], 97.8
tert-butyl: CC(C)(C)C(CC=O)CCCl, CC(C)(C)[C](CC=O)CCCl + [H], 95.8
bromo: O=CCC(Br)CCCl, O=CC[C](Br)CCCl + [H], 97.8
ethyl: CCC(CC=O)CCCl, CC[C](CC=O)CCCl + [H], 96.5
fluoromethyl: O=CCC(CF)CCCl, O=CC[C](CF)CCCl + [H], 97.9